A relaxed molecule: calculated positions (Å); atoms in the order of the SMILES, hydrogens last

CC#CC1=C[C@H]1CC(C)=O:

atom  x (Å)   y (Å)   z (Å)
C1    -1.733  -2.646  -3.514
C2    -1.576  -1.665  -2.448
C3    -1.463  -0.855  -1.557
C4    -1.280  0.089   -0.543
C5    -1.692  0.745   0.504
C6    -0.311  1.087   0.046
C7    0.896   0.620   0.817
C8    1.252   1.523   1.983
C9    2.465   1.125   2.785
O10   0.599   2.506   2.257
H11   -0.820  -2.734  -4.098
H12   -1.973  -3.624  -3.100
H13   -2.541  -2.355  -4.183
H14   -2.462  0.946   1.224
H15   -0.166  2.029   -0.476
H16   0.727   -0.387  1.212
H17   1.776   0.544   0.171
H18   2.604   1.813   3.613
H19   3.350   1.131   2.148
H20   2.348   0.108   3.160